## Heats of reaction (calculated, gas phase, 298.15 K, ±3 kJ/mol)

| reaction | ΔH (kJ/mol) | Gibbs energy of reaction (kJ/mol) |
| --- | --- | --- |
| C#CC1CCC(C(C)(C)C)CC1 + methane, C ⇌ C#CC1CCC(C(C)C)CC1 + ethane, CC | 16.1 | 9.6 |
| C#CC1CCC(C(C)(C)C)CC1 + chlorine, ClCl ⇌ C#CC1CCC(C(C)(C)C)CC1Cl + hydrogen chloride, Cl | -129.2 | -125.7 |